Computed geometry (gas phase, Å, at the energy minimum):

27
C9H18
H 0.201 0.457 -2.679
H -0.610 -0.841 -0.665
C -1.945 -1.289 3.249
H -1.576 -2.113 1.325
C -0.040 1.230 -0.686
H -1.566 -0.633 4.027
H -0.125 -1.738 2.242
C -3.096 -1.930 3.449
H 2.425 0.148 -3.945
H 0.641 2.143 -2.506
C -1.129 -1.379 1.999
C -0.164 -0.113 0.021
C 2.892 0.827 -3.231
H -3.506 -2.589 2.694
H 2.855 1.831 -3.656
C -1.007 -0.034 1.285
H 0.827 -0.496 0.277
C 2.172 0.782 -1.891
C 0.704 1.168 -2.015
H -3.655 -1.816 4.366
H 3.939 0.543 -3.134
H -1.044 1.629 -0.856
H -2.007 0.331 1.038
H 2.660 1.460 -1.186
H 2.259 -0.220 -1.467
H -0.570 0.700 1.968
H 0.464 1.940 -0.023
SMILES: C=CCCCCCCC

27
C8H16O2S
H 0.524 1.579 -0.326
H -3.175 2.886 -2.676
H -0.502 1.103 1.018
H 0.982 -3.015 0.695
O -2.436 3.062 0.748
H 1.980 -2.525 -0.666
H -0.682 -1.202 0.062
H 3.922 -2.130 0.941
H 0.340 -0.728 -1.281
C 1.376 -0.898 0.593
H 1.182 -0.718 1.653
C 1.798 -2.353 0.399
H -3.786 4.099 -1.521
H -1.326 1.106 -1.930
S -2.020 2.912 -0.617
H 2.209 -4.208 2.396
C 3.082 -3.624 2.133
C 0.142 -0.540 -0.221
H -4.217 2.383 -1.299
C -3.450 3.071 -1.642
O -0.997 3.766 -1.151
H 2.202 -0.238 0.312
C -0.286 0.909 -0.033
C 3.028 -2.698 1.177
H -2.366 0.600 -0.576
H 3.995 -3.825 2.674
C -1.521 1.227 -0.864
SMILES: C=CCCCCCS(C)(=O)=O

22
C7H13BrO
C -0.704 -0.875 -0.082
H 0.462 -1.935 2.176
H 0.205 -0.526 -2.021
O -1.476 1.754 -0.664
H -1.592 1.173 -3.700
Br 3.360 -1.114 2.344
H 0.520 0.722 0.673
C 0.507 -0.370 0.690
H -0.691 -1.967 -0.098
H 1.421 -0.714 0.200
H -1.282 2.765 -2.964
H -1.617 -0.569 0.431
H -1.496 -0.898 -2.100
C 0.498 -0.844 2.134
H 1.796 0.728 2.871
C -1.098 1.112 -1.619
H 1.594 -0.631 3.995
H 0.056 1.650 -3.337
H -0.410 -0.476 2.623
C -0.748 -0.359 -1.510
C -0.975 1.724 -2.991
C 1.669 -0.348 2.951
SMILES: CC(=O)CCCCCBr

24
C8H14O2
C 0.135 1.644 -1.422
H 0.401 1.130 0.645
H 1.060 -0.852 -0.749
H -1.290 -3.714 2.202
H -1.307 -1.364 1.117
C -0.094 3.129 -1.200
C 0.025 -0.684 -0.447
O 1.859 3.229 0.200
H -0.037 3.690 -2.139
C -0.097 -3.011 0.566
H -0.471 1.313 -2.268
C -0.277 -1.524 0.779
H -1.252 0.966 0.073
H -0.195 -4.932 1.499
H -1.097 3.327 -0.808
H -0.591 -1.028 -1.279
C 0.892 3.778 -0.269
H 1.179 1.481 -1.693
O 0.195 -3.473 -0.515
H 0.428 -3.632 2.544
C -0.302 -3.888 1.775
H 0.353 -1.225 1.623
C -0.205 0.799 -0.201
H 0.689 4.840 -0.034
SMILES: CC(=O)CCCCCC=O

24
C7H13NO3
H 3.736 -0.065 -2.545
C 0.507 0.993 0.667
C -1.972 0.575 0.486
H 2.663 1.104 0.851
H 2.054 -0.526 0.766
O 1.537 1.005 -1.935
H -0.463 -0.219 -0.818
C -3.072 -0.381 0.069
H -2.107 1.493 -0.089
C 1.905 0.481 0.366
H 0.419 1.188 1.738
H -4.060 0.024 0.272
C 3.518 -0.238 -1.496
H 4.347 0.103 -0.877
H 0.362 1.943 0.151
O -2.857 -2.696 0.264
C -0.579 0.015 0.242
C 2.244 0.468 -1.111
H -2.991 -0.687 -0.969
H 3.403 -1.308 -1.319
O -3.046 -1.534 2.085
H -0.456 -0.921 0.795
N -2.988 -1.644 0.870
H -2.104 0.827 1.538
SMILES: CC(=O)CCCCC[N+](=O)[O-]

28
C8H16N2O2
H 0.843 4.152 -0.427
C -0.434 0.340 -2.150
C 0.343 3.314 0.055
C 0.603 -2.225 1.191
H 0.341 -0.325 -2.529
H -0.296 -2.951 -0.618
C -0.350 2.494 -1.007
C -1.190 -1.044 -0.145
C -1.568 -0.458 -1.501
H -0.409 3.719 0.727
H 0.870 0.917 -0.581
H 1.074 2.738 0.619
O 1.708 -0.089 1.001
H -0.967 -0.218 0.534
N 1.422 -0.921 3.069
H -2.425 0.205 -1.375
H -1.870 -1.252 -2.189
H 1.089 -1.655 3.663
H -0.158 -2.556 1.901
C 1.285 -0.978 1.724
H 1.366 -3.007 1.155
H -2.051 -1.566 0.279
H -0.826 0.910 -2.990
N 0.194 1.275 -1.239
H 0.790 -1.592 -0.825
C 0.004 -1.994 -0.187
O -1.314 2.919 -1.626
H 1.926 -0.152 3.469
SMILES: CC(=O)NCCCCCC(N)=O